Calculated geometry (gas phase, Å, at the energy minimum)

**N#Cc1ccc2cc([N+](=O)[O-])oc2c1, C9H4N2O3**

Rotational constants (GHz): 2.363, 0.354, 0.308

18
N#Cc1ccc2cc([N+](=O)[O-])oc2c1
C 0.582 1.808 -1.263
H 2.372 1.082 -0.281
C -0.788 -0.241 -0.004
O 1.458 -2.980 2.659
C -1.126 -1.382 0.800
C 1.312 0.959 -0.436
C -0.804 1.644 -1.465
N 1.795 3.756 -2.470
H -2.076 -1.860 0.948
O 1.103 -0.985 1.019
C -1.498 0.626 -0.842
C 1.257 2.884 -1.930
N 0.312 -2.833 2.272
O -0.655 -3.518 2.577
H -2.560 0.506 -0.999
C 0.587 -0.049 0.171
C 0.046 -1.750 1.364
H -1.317 2.335 -2.118

**C#CC/N=C\CS, C5H7NS**

Rotational constants (GHz): 3.036, 1.619, 1.152

14
C#CC/N=C\CS
C -0.051 1.629 0.092
H 1.616 0.185 -2.918
N -1.287 0.920 0.451
C 0.607 1.067 -1.089
H 0.032 -1.559 2.047
C -1.199 -0.275 0.876
C 1.141 0.591 -2.059
H 0.013 -1.829 -1.200
H -2.136 -0.769 1.122
C 0.024 -1.126 1.047
H 0.952 -0.584 0.893
H -0.319 2.663 -0.115
S -0.045 -2.553 -0.076
H 0.653 1.640 0.927

**F[C@@H]1C=C[C@@H](CCl)C=C1, C7H8ClF**

Rotational constants (GHz): 3.891, 0.668, 0.596

17
F[C@@H]1C=C[C@@H](CCl)C=C1
C -0.068 -0.902 -0.949
C 1.129 -1.239 -0.471
C -1.274 1.226 -1.189
H -1.146 1.127 1.654
F 2.013 -1.800 1.631
H -0.403 -1.319 -1.891
Cl -2.563 2.287 -0.553
C -1.003 0.044 -0.260
C 1.668 -0.710 0.814
H -1.610 0.882 -2.163
H -0.384 1.839 -1.306
H 1.761 -1.935 -1.006
H 2.607 -0.178 0.645
H 1.024 0.502 2.527
C 0.704 0.152 1.554
H -1.963 -0.464 -0.113
C -0.492 0.489 1.074

**O=Cc1ncc(C(=O)O)cn1, C6H4N2O3**

Rotational constants (GHz): 3.741, 0.599, 0.516

15
O=Cc1ncc(C(=O)O)cn1
C -0.922 0.462 0.488
H -1.597 1.188 0.920
N 0.731 -1.419 -0.592
O 1.921 2.578 -0.326
C 0.840 2.235 0.076
H 0.361 3.954 0.619
N -1.345 -0.797 0.424
C 1.139 -0.154 -0.519
O -1.978 -3.520 0.165
H 2.125 0.083 -0.895
C 0.335 0.842 0.022
H -0.153 -3.755 -0.677
O -0.049 3.080 0.626
C -0.915 -3.108 -0.216
C -0.492 -1.668 -0.115